**Enthalpies of homolysis of CC#CCNC(C)=O (computed, gas phase, 298.15 K, ±0.02 eV)**

bond	radicals formed	enthalpy of homolysis (eV)
C-C	[CH3] + [C]#CCNC(C)=O	5.477
C-C	[C]#CC + [CH2]NC(C)=O	5.034
C-N	[CH2]C#CC + CC([NH])=O	3.571
C-N	CC#CC[NH] + C[C]=O	4.179
C-C	CC#CCN[C]=O + [CH3]	3.835
C-H	[CH2]C#CCNC(C)=O + [H]	3.961
C-H	CC#C[CH]NC(C)=O + [H]	3.569
N-H	CC#CC[N]C(C)=O + [H]	4.697
C-H	[CH2]C(=O)NCC#CC + [H]	4.273